Geometry and vibrations of NC(=O)c1ncnc2c1C[C@@H]2O, C7H7N3O2, calculated (isolated molecules, Å, at the energy minimum):

Harmonic vibrations (cm^-1): 59, 79, 137, 158, 195, 248, 300, 320, 345, 390, 434, 447, 512, 594, 608, 634, 676, 703, 772, 806, 829, 904, 932, 976, 1018, 1088, 1096, 1126, 1154, 1192, 1210, 1238, 1245, 1286, 1321, 1358, 1405, 1430, 1467, 1474, 1600, 1628, 1655, 1768, 3044, 3094, 3156, 3198, 3595, 3743, 3834
Zero-point energy: 373.7 kJ/mol
Entropy at 298.15 K (vibrations below 60 cm^-1 counted as 60): 419.5 J/(mol K)
Rotational constants (GHz): 1.755, 0.725, 0.529

19
NC(=O)c1ncnc2c1C[C@@H]2O
C -0.1150 -0.2990 -0.2481
N -0.1951 -0.1953 3.4271
O -0.5353 -1.9714 2.0402
C -0.0775 0.1291 1.0599
N 0.3273 1.9397 -1.0534
H -1.0386 -0.1733 -2.9342
C -0.2939 -0.7922 2.2241
N 0.1757 1.4312 1.2949
H -1.2147 -1.9646 -1.2181
C -0.1194 -0.3420 -2.3682
H 0.5761 3.2797 0.5005
C -0.2706 -1.4280 -1.2437
C 0.3672 2.2470 0.2580
H 1.1051 0.1659 -3.7790
H 0.5584 -2.1311 -1.2465
H -0.3193 -0.7431 4.2570
O 0.9770 -0.5948 -3.2074
C 0.0797 0.6557 -1.2326
H 0.0127 0.7863 3.4695